Calculated bond dissociation enthalpy by substituent (isolated molecules, 298.15 K, ±0.02 eV)

substituent: molecule | product | bond dissociation enthalpy (eV)
- H: CCCCOP(=O)(OC)OC | [CH2]C + [CH2]COP(=O)(OC)OC | 3.928
- mercapto: COP(=O)(OC)OCCCCS | [CH2]COP(=O)(OC)OC + [CH2]CS | 3.965
- trifluoromethyl: COP(=O)(OC)OCCCCC(F)(F)F | [CH2]COP(=O)(OC)OC + [CH2]CC(F)(F)F | 3.980
- acetyl: COP(=O)(OC)OCCCCC(C)=O | [CH2]COP(=O)(OC)OC + [CH2]CC(C)=O | 4.001
- chloro: COP(=O)(OC)OCCCCCl | [CH2]COP(=O)(OC)OC + [CH2]CCl | 4.005
- cyano: COP(=O)(OC)OCCCCC#N | [CH2]COP(=O)(OC)OC + [CH2]CC#N | 4.071
- acetoxy: COP(=O)(OC)OCCCCOC(C)=O | [CH2]COP(=O)(OC)OC + [CH2]COC(C)=O | 4.116

- methylthio: CSC(C=O)NC(=O)c1ccccc1 | CSC(C=O)NC(=O)c1[c]cccc1 + [H] | 4.815
- H: O=CCNC(=O)c1ccccc1 | O=CCNC(=O)c1[c]cccc1 + [H] | 4.815
- hydroxymethyl: O=CC(CO)NC(=O)c1ccccc1 | O=CC(CO)NC(=O)c1[c]cccc1 + [H] | 4.816
- chloro: O=CC(Cl)NC(=O)c1ccccc1 | O=CC(Cl)NC(=O)c1[c]cccc1 + [H] | 4.816
- fluoro: O=CC(F)NC(=O)c1ccccc1 | O=CC(F)NC(=O)c1[c]cccc1 + [H] | 4.818
- aminomethyl: NCC(C=O)NC(=O)c1ccccc1 | NCC(C=O)NC(=O)c1[c]cccc1 + [H] | 4.819
- phenyl: O=CC(NC(=O)c1ccccc1)c1ccccc1 | O=CC(NC(=O)c1[c]cccc1)c1ccccc1 + [H] | 4.820
- bromo: O=CC(Br)NC(=O)c1ccccc1 | O=CC(Br)NC(=O)c1[c]cccc1 + [H] | 4.820
- acetyl: CC(=O)C(C=O)NC(=O)c1ccccc1 | CC(=O)C(C=O)NC(=O)c1[c]cccc1 + [H] | 4.821
- methoxy: COC(C=O)NC(=O)c1ccccc1 | COC(C=O)NC(=O)c1[c]cccc1 + [H] | 4.821
- formyl: O=CC(C=O)NC(=O)c1ccccc1 | O=CC(C=O)NC(=O)c1[c]cccc1 + [H] | 4.821
- methyl: CC(C=O)NC(=O)c1ccccc1 | CC(C=O)NC(=O)c1[c]cccc1 + [H] | 4.821
- ethyl: CCC(C=O)NC(=O)c1ccccc1 | CCC(C=O)NC(=O)c1[c]cccc1 + [H] | 4.822
- tert-butyl: CC(C)(C)C(C=O)NC(=O)c1ccccc1 | CC(C)(C)C(C=O)NC(=O)c1[c]cccc1 + [H] | 4.822
- amino: NC(C=O)NC(=O)c1ccccc1 | NC(C=O)NC(=O)c1[c]cccc1 + [H] | 4.822
- dimethylamino: CN(C)C(C=O)NC(=O)c1ccccc1 | CN(C)C(C=O)NC(=O)c1[c]cccc1 + [H] | 4.822
- isopropyl: CC(C)C(C=O)NC(=O)c1ccccc1 | CC(C)C(C=O)NC(=O)c1[c]cccc1 + [H] | 4.823
- vinyl: C=CC(C=O)NC(=O)c1ccccc1 | C=CC(C=O)NC(=O)c1[c]cccc1 + [H] | 4.823
- ethynyl: C#CC(C=O)NC(=O)c1ccccc1 | C#CC(C=O)NC(=O)c1[c]cccc1 + [H] | 4.824
- nitro: O=CC(NC(=O)c1ccccc1)[N+](=O)[O-] | O=CC(NC(=O)c1[c]cccc1)[N+](=O)[O-] + [H] | 4.824
- cyclopropyl: O=CC(NC(=O)c1ccccc1)C1CC1 | O=CC(NC(=O)c1[c]cccc1)C1CC1 + [H] | 4.824
- cyano: N#CC(C=O)NC(=O)c1ccccc1 | N#CC(C=O)NC(=O)c1[c]cccc1 + [H] | 4.825
- acetoxy: CC(=O)OC(C=O)NC(=O)c1ccccc1 | CC(=O)OC(C=O)NC(=O)c1[c]cccc1 + [H] | 4.826
- trifluoromethyl: O=CC(NC(=O)c1ccccc1)C(F)(F)F | O=CC(NC(=O)c1[c]cccc1)C(F)(F)F + [H] | 4.830
- hydroxy: O=CC(O)NC(=O)c1ccccc1 | O=CC(O)NC(=O)c1[c]cccc1 + [H] | 4.831
- carbamoyl: NC(=O)C(C=O)NC(=O)c1ccccc1 | NC(=O)C(C=O)NC(=O)c1[c]cccc1 + [H] | 4.831
- mercapto: O=CC(S)NC(=O)c1ccccc1 | O=CC(S)NC(=O)c1[c]cccc1 + [H] | 4.834
- methylsulfonyl: CS(=O)(=O)C(C=O)NC(=O)c1ccccc1 | CS(=O)(=O)C(C=O)NC(=O)c1[c]cccc1 + [H] | 4.835
- acetamido: CC(=O)NC(C=O)NC(=O)c1ccccc1 | CC(=O)NC(C=O)NC(=O)c1[c]cccc1 + [H] | 4.836
- carboxy: O=CC(NC(=O)c1ccccc1)C(=O)O | O=CC(NC(=O)c1[c]cccc1)C(=O)O + [H] | 4.836
- methoxycarbonyl: COC(=O)C(C=O)NC(=O)c1ccccc1 | COC(=O)C(C=O)NC(=O)c1[c]cccc1 + [H] | 4.855

- tert-butyl: CC(C)(C)CC(=O)NCO | CC(C)(C)C[C]=O + [NH]CO | 4.219
- methyl: CCC(=O)NCO | CC[C]=O + [NH]CO | 4.220
- H: CC(=O)NCO | C[C]=O + [NH]CO | 4.225
- ethyl: CCCC(=O)NCO | CCC[C]=O + [NH]CO | 4.239
- isopropyl: CC(C)CC(=O)NCO | CC(C)C[C]=O + [NH]CO | 4.247
- hydroxymethyl: O=C(CCO)NCO | O=[C]CCO + [NH]CO | 4.251
- bromo: O=C(CBr)NCO | O=[C]CBr + [NH]CO | 4.261
- benzyl: O=C(CCc1ccccc1)NCO | O=[C]CCc1ccccc1 + [NH]CO | 4.265
- cyclopropyl: O=C(CC1CC1)NCO | O=[C]CC1CC1 + [NH]CO | 4.267
- vinyl: C=CCC(=O)NCO | C=CC[C]=O + [NH]CO | 4.269
- acetoxy: CC(=O)OCC(=O)NCO | CC(=O)OC[C]=O + [NH]CO | 4.279
- amino: NCC(=O)NCO | NC[C]=O + [NH]CO | 4.281
- mercapto: O=C(CS)NCO | O=[C]CS + [NH]CO | 4.289
- trifluoromethyl: O=C(CC(F)(F)F)NCO | O=[C]CC(F)(F)F + [NH]CO | 4.293
- dimethylamino: CN(C)CC(=O)NCO | CN(C)C[C]=O + [NH]CO | 4.300
- phenyl: O=C(Cc1ccccc1)NCO | O=[C]Cc1ccccc1 + [NH]CO | 4.305
- chloro: O=C(CCl)NCO | O=[C]CCl + [NH]CO | 4.310
- aminomethyl: NCCC(=O)NCO | NCC[C]=O + [NH]CO | 4.311
- hydroxy: O=C(CO)NCO | O=[C]CO + [NH]CO | 4.321
- methylthio: CSCC(=O)NCO | CSC[C]=O + [NH]CO | 4.322
- methoxy: COCC(=O)NCO | COC[C]=O + [NH]CO | 4.335
- formyl: O=CCC(=O)NCO | O=[C]CC=O + [NH]CO | 4.342
- acetyl: CC(=O)CC(=O)NCO | CC(=O)C[C]=O + [NH]CO | 4.345
- carbamoyl: NC(=O)CC(=O)NCO | NC(=O)C[C]=O + [NH]CO | 4.349
- ethynyl: C#CCC(=O)NCO | C#CC[C]=O + [NH]CO | 4.361
- nitro: O=C(C[N+](=O)[O-])NCO | O=[C]C[N+](=O)[O-] + [NH]CO | 4.364
- fluoro: O=C(CF)NCO | O=[C]CF + [NH]CO | 4.372
- acetamido: CC(=O)NCC(=O)NCO | CC(=O)NC[C]=O + [NH]CO | 4.376
- methoxycarbonyl: COC(=O)CC(=O)NCO | COC(=O)C[C]=O + [NH]CO | 4.378
- carboxy: O=C(O)CC(=O)NCO | O=[C]CC(=O)O + [NH]CO | 4.380
- cyano: N#CCC(=O)NCO | N#CC[C]=O + [NH]CO | 4.392
- methylsulfonyl: CS(=O)(=O)CC(=O)NCO | CS(=O)(=O)C[C]=O + [NH]CO | 4.455